**Enthalpies of isomers, calculated (isolated molecules, 298.15 K)**

**C6H13ClN2 (±0.4 kcal/mol)**

isomer	ΔH relative to the lowest isomer listed (kcal/mol)
NCC1CCN(Cl)CC1	16.1
CN(C)[C@]1(Cl)CCCN1	0.0

**C8H10O4S (±0.2 kcal/mol)**

isomer	ΔH relative to the lowest isomer listed (kcal/mol)
C=C/C=C(/CC(=O)O)C(=O)[S@](C)=O	1.1
C=C/C=C(\CC(=O)O)C(=O)[S@](C)=O	0.0

**C9H16NO2P (±0.2 kcal/mol)**

isomer	ΔH relative to the lowest isomer listed (kcal/mol)
CP(C)/C=N\OC(=O)CC1CCC1	0.3
CP(C)/C=N/OC(=O)CC1CCC1	0.0

**C13H21F3N2O (±0.3 kcal/mol)**

isomer	ΔH relative to the lowest isomer listed (kcal/mol)
FC(F)(F)O[C@H]1CC[C@]23CCCNCC[C@@H]2C[C@H]3N1	20.1
FC(F)(F)O[C@H]1CC[C@@]23CCCNCC[C@H]2C[C@@H]3N1	14.8
FC(F)(F)O[C@H]1CC[C@]23CCCNCC[C@H]2C[C@H]3N1	12.0
FC(F)(F)O[C@H]1CC[C@]23CCCNCC[C@@H]2C[C@@H]3N1	0.0

**C9H14N2O (±0.5 kcal/mol)**

isomer	ΔH relative to the lowest isomer listed (kcal/mol)
COc1cnc(C(C)(C)C)cn1	2.6
CC(C)(C)c1cnc(CO)cn1	0.4
CCc1cc(CN)cc(OC)n1	0.0

**C9H9ClO (±0.2 kcal/mol)**

isomer	ΔH relative to the lowest isomer listed (kcal/mol)
OC/C=C\c1cccc(Cl)c1	2.1
OC/C=C/c1cccc(Cl)c1	0.0

**C3H4BrNO5 (±0.5 kcal/mol)**

isomer	ΔH relative to the lowest isomer listed (kcal/mol)
O=C(OCBr)[C@H](O)[N+](=O)[O-]	2.6
O=C(OC[N+](=O)[O-])[C@H](O)Br	0.0

**C12H12BrNO2 (±0.3 kcal/mol)**

isomer	ΔH relative to the lowest isomer listed (kcal/mol)
O=[N+]([O-])c1ccc([C@H]2CCC=C[C@H]2Br)cc1	0.1
O=[N+]([O-])c1ccc([C@H]2CCC=C[C@@H]2Br)cc1	0.0